Computed bond lengths and angles (isolated molecules, atoms numbered as in the SMILES, hydrogens last)

**CP(C)[C@@H]1COC[C@H]1[N+](=O)[O-]**

bond: length (Å)
C1-P2: 1.835
P2-C3: 1.836
P2-C4: 1.857
C4-C5: 1.534
C5-O6: 1.419
O6-C7: 1.411
C7-C8: 1.541
C8-N9: 1.498
N9=O10: 1.222
N9-O11: 1.222
C8-C4: 1.536

angle: value (degrees)
C1-P2-C3: 100.0
C1-P2-C4: 100.1
C3-P2-C4: 101.9
P2-C4-C5: 111.7
P2-C4-C8: 115.8
C5-C4-C8: 102.2
C4-C5-O6: 104.5
C5-O6-C7: 105.8
O6-C7-C8: 105.8
C7-C8-N9: 110.3
C7-C8-C4: 104.3
N9-C8-C4: 110.9
C8-N9-O10: 117.4
C8-N9-O11: 117.3

**CP(C)[C@@H]1COCC[C@H]1C#CNS(=O)(=O)[C@@H]1CCNC1**

bond: length (Å)
C1-P2: 1.835
P2-C3: 1.842
P2-C4: 1.866
C4-C5: 1.528
C5-O6: 1.415
O6-C7: 1.413
C7-C8: 1.515
C8-C9: 1.535
C9-C10: 1.463
C10#C11: 1.206
C11-N12: 1.355
N12-S13: 1.664
S13=O14: 1.431
S13=O15: 1.425
S13-C16: 1.771
C16-C17: 1.545
C17-C18: 1.543
C18-N19: 1.461
N19-C20: 1.455
C9-C4: 1.542
C20-C16: 1.545

angle: value (degrees)
C1-P2-C3: 97.4
C1-P2-C4: 101.5
C3-P2-C4: 99.9
P2-C4-C5: 109.7
P2-C4-C9: 111.4
C5-C4-C9: 108.5
C4-C5-O6: 112.9
C5-O6-C7: 111.3
O6-C7-C8: 111.0
C7-C8-C9: 110.1
C8-C9-C10: 109.6
C8-C9-C4: 110.3
C10-C9-C4: 113.8
C9-C10-C11: 176.1

**CP(C)[C@@H]1COCC[C@H]1C#CNS(=O)(=O)[C@H]1CCNC1**

bond: length (Å)
C1-P2: 1.836
P2-C3: 1.841
P2-C4: 1.863
C4-C5: 1.526
C5-O6: 1.416
O6-C7: 1.417
C7-C8: 1.519
C8-C9: 1.539
C9-C10: 1.466
C10#C11: 1.206
C11-N12: 1.356
N12-S13: 1.669
S13=O14: 1.428
S13=O15: 1.426
S13-C16: 1.771
C16-C17: 1.542
C17-C18: 1.523
C18-N19: 1.462
N19-C20: 1.463
C9-C4: 1.547
C20-C16: 1.545

angle: value (degrees)
C1-P2-C3: 98.4
C1-P2-C4: 100.0
C3-P2-C4: 97.7
P2-C4-C5: 113.5
P2-C4-C9: 109.7
C5-C4-C9: 108.7
C4-C5-O6: 111.9
C5-O6-C7: 110.5
O6-C7-C8: 111.2
C7-C8-C9: 110.7
C8-C9-C10: 110.3
C8-C9-C4: 109.5
C10-C9-C4: 110.6
C9-C10-C11: 176.1

**CP(C)[C@@H]1COc2nnsc2[C@@H](P(C)C)C1**

bond: length (Å)
C1-P2: 1.840
P2-C3: 1.839
P2-C4: 1.865
C4-C5: 1.522
C5-O6: 1.432
O6-C7: 1.346
C7:N8: 1.362
N8:N9: 1.287
N9:S10: 1.683
S10:C11: 1.694
C11-C12: 1.494
C12-P13: 1.876
P13-C14: 1.835
P13-C15: 1.840
C12-C16: 1.536
C16-C4: 1.531
C11:C7: 1.378

angle: value (degrees)
C1-P2-C3: 97.5
C1-P2-C4: 99.2
C3-P2-C4: 99.7
P2-C4-C5: 108.5
P2-C4-C16: 109.1
C5-C4-C16: 112.8
C4-C5-O6: 114.3
C5-O6-C7: 115.6
O6-C7-N8: 117.6
O6-C7-C11: 127.2
N8-C7-C11: 115.2
C7-N8-N9: 113.7
N8-N9-S10: 111.2
N9-S10-C11: 93.8